## Geometry (calculated, gas phase, Å, at the energy minimum)

### CS[C@@H](Cl)CCc1ccc(C)cc1, C11H15ClS

Rotational constants (GHz): 1.023, 0.309, 0.299

28
CS[C@@H](Cl)CCc1ccc(C)cc1
H -0.084 0.705 3.052
H 4.590 -2.248 -1.347
C -0.634 1.723 0.554
S 3.550 -1.162 0.465
H -0.387 -0.969 2.617
H 2.036 -0.533 2.843
C -2.176 1.257 -1.256
C 3.557 -2.184 -1.015
H 2.955 -1.730 -1.799
C 0.017 -0.027 2.249
H -2.956 -0.739 -1.276
H 3.188 -3.180 -0.785
H -1.207 3.145 -0.942
C -1.326 2.132 -0.579
H 1.932 0.771 1.660
H -2.396 2.461 -3.024
C 1.509 -0.194 1.949
H -3.903 2.149 -2.172
C -2.948 1.709 -2.463
Cl 1.188 -2.810 1.229
H -3.159 0.873 -3.128
C -1.611 -0.451 0.368
C -2.306 -0.040 -0.765
C 1.796 -1.158 0.813
H -1.720 -1.467 0.727
H 1.245 -0.884 -0.084
C -0.767 0.425 1.047
H 0.016 2.424 1.063

### CS[C@@H](Cl)CCc1ccccc1, C10H13ClS

Rotational constants (GHz): 1.164, 0.393, 0.380

25
CS[C@@H](Cl)CCc1ccccc1
S 2.575 -1.902 -0.787
C -0.604 2.684 1.321
H -0.965 -1.239 2.440
C -1.906 0.670 -0.075
C -0.430 1.355 1.687
H 0.719 -0.403 -0.822
H 1.302 -1.005 1.530
H -2.409 -0.116 -0.624
H -1.588 -1.739 0.876
C -2.085 2.000 -0.444
H 2.050 -1.976 -3.130
C -1.078 0.331 0.994
C -0.845 -1.109 1.364
H 2.545 -0.339 -2.618
C -1.432 3.010 0.252
C 0.558 -1.588 0.983
H 0.212 1.109 2.524
C 0.876 -1.429 -0.493
H 3.758 -1.620 -2.802
H 0.687 -2.635 1.262
C 2.734 -1.405 -2.507
H -2.732 2.244 -1.275
Cl -0.277 -2.404 -1.489
H -0.095 3.464 1.869
H -1.569 4.043 -0.034

### CSCC[C@@H](Cl)c1ccco1, C8H11ClOS

Rotational constants (GHz): 1.100, 0.557, 0.427

22
CSCC[C@@H](Cl)c1ccco1
H -0.011 0.899 -1.298
Cl -0.671 -0.485 2.879
C -2.741 -1.778 -1.144
H 4.395 0.396 -0.261
C -0.185 -0.397 1.141
C -1.295 -0.837 0.272
S 2.184 0.127 -1.036
H 3.540 1.947 -0.228
O -2.357 0.006 0.143
H -3.220 -2.453 -1.830
H -4.130 -0.044 -0.918
C 3.456 0.884 -0.009
C 0.284 1.019 0.840
H 3.261 0.738 1.051
H -0.547 1.706 1.006
H -0.786 -2.763 -0.587
H 1.043 2.211 -0.788
H 1.069 1.285 1.548
H 0.633 -1.103 1.028
C -3.226 -0.588 -0.718
C 0.777 1.172 -0.595
C -1.474 -1.941 -0.496

### CSCC[C@@H](N)Cl, C4H10ClNS

Rotational constants (GHz): 2.956, 0.933, 0.812

17
CSCC[C@@H](N)Cl
H -2.204 0.512 -0.825
C 0.023 0.701 1.214
C -2.539 0.721 0.188
H 0.196 -1.654 -0.228
C 1.066 -1.019 -0.359
C 0.729 0.434 -0.106
H 2.457 -0.655 -1.777
H 0.638 0.366 2.048
S -1.555 -0.157 1.416
H -3.563 0.371 0.297
H 1.836 -2.171 -1.830
Cl 2.202 -1.591 0.987
H -0.150 1.771 1.334
N 1.616 -1.202 -1.650
H -2.511 1.793 0.375
H 0.107 0.761 -0.941
H 1.652 1.019 -0.142

### C[Si](C)(C)[C@@H](Cl)CCC(=O)O, C7H15ClO2Si

Rotational constants (GHz): 1.231, 0.460, 0.404

26
C[Si](C)(C)[C@@H](Cl)CCC(=O)O
Cl -1.159 2.084 0.332
H -0.113 -1.382 1.030
H -1.237 -0.823 3.241
H -1.601 -0.688 -3.252
C 0.716 -0.052 3.208
H -2.095 -1.201 -1.642
H 0.852 0.914 0.621
C 0.752 1.500 -2.528
H 0.087 2.363 -2.510
C -0.124 0.597 0.252
O 0.722 0.381 4.484
H -2.343 0.472 -2.148
H 0.913 1.217 -3.569
H 1.645 0.370 4.769
H 0.758 -2.252 -1.092
H 1.713 1.806 -2.113
Si 0.029 0.080 -1.565
C 1.174 -1.394 -1.622
C -0.698 -0.471 1.172
C -0.677 -0.099 2.645
O 1.724 -0.367 2.629
H 2.139 -1.160 -1.170
H 1.353 -1.699 -2.654
H -1.148 0.869 2.817
H -1.724 -0.688 0.873
C -1.661 -0.376 -2.208